# Computed geometry of CC(=O)c1ccnc([P@](C)CC(=O)Nc2nnno2)c1/C=N/O, C12H13N6O4P (gas phase, Å, at the energy minimum)

Rotational constants (GHz): 0.429, 0.135, 0.114

36
C12H13N6O4P
H -2.037 -0.259 2.936
C -2.216 2.357 1.410
C -0.816 2.358 1.967
C -1.430 -0.443 2.050
N 0.305 1.313 -0.593
C 2.254 -3.345 -1.602
H 3.044 -4.081 -1.483
O -3.206 2.357 2.100
H 1.513 -3.450 -0.815
H 1.764 -3.516 -2.562
P 0.013 0.701 2.086
H 1.394 -1.562 2.137
C 1.515 -0.641 0.109
H 2.048 0.036 -3.167
C 0.814 1.168 -1.819
H -0.155 3.007 1.392
O 3.925 -1.744 -2.173
N -3.284 1.998 -2.051
C 2.000 -0.810 -1.196
H -1.338 2.146 -0.431
N 3.013 -2.203 1.053
C -3.341 2.218 -0.761
C 2.858 -1.966 -1.649
N -2.240 2.327 0.023
H -2.049 -0.317 1.163
H 0.509 1.903 -2.551
H 4.113 -3.388 1.964
C 0.646 0.439 0.365
O 3.267 -2.983 2.171
C 1.945 -1.517 1.203
O -4.561 2.344 -0.290
N -5.381 2.176 -1.475
C 1.662 0.129 -2.162
N -4.599 1.986 -2.424
H -1.069 -1.470 2.088
H -0.880 2.732 2.986